Isomers (computed, gas phase, 298.15 K):

C8H10BrNOS (±2 kJ/mol):

isomer	ΔH relative to the lowest isomer listed (kJ/mol)
NC(=O)[C@H](Br)CCc1cccs1	0
CC(=O)NC[C@H](Br)c1cccs1	12
CN(Cc1cccs1)C(=O)CBr	65
C[S@](=O)[C@H](Br)Cc1ccncc1	132

C8H9NO2 (±2 kJ/mol):

isomer	ΔH relative to the lowest isomer listed (kJ/mol)
CCc1cccnc1C(=O)O	0
CCc1ncccc1C(=O)O	6
CC(=O)Oc1cccnc1C	38
COC(=O)c1ncccc1C	60
CC(=O)c1ncccc1CO	80
COc1cccnc1C(C)=O	133

C7H11NO (±0.8 kJ/mol):

isomer	ΔH relative to the lowest isomer listed (kJ/mol)
NCC(=O)/C=C\C1CC1	0
NCC(=O)/C=C/C1CC1	1